## Tautomers, computed (gas phase, 298.15 K, from a machine-learned potential, ±0.4 kcal/mol)

| tautomer A | tautomer B | ΔH (A to B) (kcal/mol) | ΔG (A to B) (kcal/mol) |
| --- | --- | --- | --- |
| OC(=C1CCC1)C1CO1 | O=C(C1CCC1)C1CO1 | -9.8 | -9.7 |
| OC(=C1CO1)C1CCC1 | O=C(C1CCC1)C1CO1 | -20.7 | -20.5 |